## Conformers, calculated (gas phase, atoms numbered as in the SMILES, hydrogens last, ±0.1 kcal/mol)

### C=C[C@@H]1O[C@H]1CCO

conformer: shape, energy above the lowest (kcal/mol)
1: C1-C2-C3-O4 0°; O4-C5-C6-C7 -63°; C5-C6-C7-O8 71°; C6-C7-O8-H18 -44°; hydrogen bond O8-H···O4 2.07 Å, 0.00
2: C1-C2-C3-O4 0°; O4-C5-C6-C7 -74°; C5-C6-C7-O8 -179°; C6-C7-O8-H18 -177°, 1.58
3: C1-C2-C3-O4 -1°; O4-C5-C6-C7 50°; C5-C6-C7-O8 73°; C6-C7-O8-H18 68°, 1.72
4: C1-C2-C3-O4 0°; O4-C5-C6-C7 -75°; C5-C6-C7-O8 -179°; C6-C7-O8-H18 -70°, 1.77
5: C1-C2-C3-O4 151°; O4-C5-C6-C7 33°; C5-C6-C7-O8 -68°; C6-C7-O8-H18 54°; hydrogen bond O8-H···O4 2.02 Å, 2.47

### C#CC[C@@H]1C[C@@H]1OC(C)=O

1: C2-C3-C4-C5 145°; C5-C6-O7-C8 -173°; C6-O7-C8-C9 173°, 0.00
2: C2-C3-C4-C5 -83°; C5-C6-O7-C8 -156°; C6-O7-C8-C9 178°, 0.05
3: C2-C3-C4-C5 -83°; C5-C6-O7-C8 92°; C6-O7-C8-C9 -179°, 0.58
4: C2-C3-C4-C5 156°; C5-C6-O7-C8 95°; C6-O7-C8-C9 -179°, 0.59